A molecule relaxed and distorted, computed positions (Å). Atoms in the order of the SMILES, hydrogens last

N[C@@H]1O[C@@H]1Br

Relaxed:
N1: at (0.534, -1.015, 0.756)
C2: at (0.484, -0.144, -0.331)
O3: at (0.429, 1.318, -0.126)
C4: at (-0.687, 0.659, -0.635)
Br5: at (-2.241, 0.551, 0.501)
H6: at (1.463, -1.100, 1.138)
H7: at (-0.127, -0.772, 1.480)
H8: at (1.146, -0.411, -1.144)
H9: at (-1.002, 0.912, -1.637)

3.059 eV higher:
N1: at (0.476, -0.863, 0.707)
C2: at (0.386, 0.010, -0.228)
O3: at (0.442, 1.334, 0.028)
C4: at (-0.608, 0.708, -0.681)
Br5: at (-2.169, 0.417, 0.555)
H6: at (1.500, -1.075, 1.333)
H7: at (-0.144, -0.930, 1.641)
H8: at (1.236, -0.366, -1.079)
H9: at (-1.046, 0.977, -1.658)